Enthalpies of homolysis of CSc1cnc(C)nc1, calculated (isolated molecules, 298.15 K, ±0.5 kcal/mol)

bond	radicals formed	enthalpy of homolysis (kcal/mol)
C-H	CSc1[c]nc(C)nc1 + hydrogen atom, [H]	105.3
C-C	CSc1cn[c]nc1 + methyl radical, [CH3]	103.2
C-H	[CH2]Sc1cnc(C)nc1 + hydrogen atom, [H]	94.3
C-H	[CH2]c1ncc(SC)cn1 + hydrogen atom, [H]	91.1
C-S	C[S] + Cc1nc[c]cn1	87.2
C-S	methyl radical, [CH3] + Cc1ncc([S])cn1	67.1